A distorted molecule: computed forces (kcal/mol/Å, ±0.2) and positions (Å); atoms in the order of the SMILES, hydrogens last

**COC(=N)CS**

Energy above the relaxed shape: 6.5 kcal/mol

{"atoms": ["C", "O", "C", "N", "C", "S", "H", "H", "H", "H", "H", "H", "H"],
 "forces": [[-36.0, -32.3, 40.8], [2.4, 16.6, -12.3], [-4.9, 25.7, -60.4], [-14.4, 8.0, 54.2], [9.9, -33.4, 31.5], [-25.9, -7.2, -20.1], [4.4, 5.8, -9.3], [-4.8, -2.9, -13.6], [35.2, 18.0, -14.4], [7.1, -24.9, 15.1], [16.6, 13.5, -14.9], [-7.6, -2.1, -5.6], [18.0, 15.3, 8.9]],
 "positions": [[1.116, -1.92, -0.15], [0.394, -0.962, 0.633], [0.06, 0.14, -0.059], [0.317, 0.281, -1.344], [-0.662, 1.144, 0.844], [-1.311, 2.615, 0.116], [1.274, -2.739, 0.566], [0.487, -2.266, -0.942], [2.01, -1.538, -0.515], [-0.025, 1.216, -1.675], [-1.439, 0.585, 1.438], [0.085, 1.474, 1.589], [-2.375, 1.975, -0.495]]}